Conformers, calculated (isolated molecules, atoms numbered as in the SMILES, hydrogens last, from a machine-learned potential, ±0.1 kcal/mol)

C=C([SiH3])/C=C\NC(C)=O

conformer	shape	relative energy (kcal/mol)
1	C1-C2-C4-C5 50°; C4-C5-N6-C7 178°; C5-N6-C7-C8 -175°	0.00
2	C1-C2-C4-C5 -49°; C4-C5-N6-C7 -177°; C5-N6-C7-C8 -3°	1.54
3	C1-C2-C4-C5 -165°; C4-C5-N6-C7 -170°; C5-N6-C7-C8 3°	1.68

C=C([SiH3])/C=C/P(C)C

conformer	shape	relative energy (kcal/mol)
1	C1-C2-C4-C5 -180°; C4-C5-P6-C7 -130°	0.00
2	C1-C2-C4-C5 42°; C4-C5-P6-C7 -130°	2.87
3	C1-C2-C4-C5 41°; C4-C5-P6-C7 -132°	2.90
4	C1-C2-C4-C5 -180°; C4-C5-P6-C7 50°	2.99
5	C1-C2-C4-C5 43°; C4-C5-P6-C7 53°	5.82

C=C([SiH3])/C=C\P(C)C

conformer	shape	relative energy (kcal/mol)
1	C1-C2-C4-C5 48°; C4-C5-P6-C7 149°	0.00
2	C1-C2-C4-C5 53°; C4-C5-P6-C7 159°	0.44

C=C([SiH3])/C=C/[S@@](C)=O

conformer	shape	relative energy (kcal/mol)
1	C1-C2-C4-C5 -180°; C4-C5-S6-C7 -118°	0.00
2	C1-C2-C4-C5 179°; C4-C5-S6-C7 121°	1.61
3	C1-C2-C4-C5 43°; C4-C5-S6-C7 -117°	2.55
4	C1-C2-C4-C5 -43°; C4-C5-S6-C7 -118°	2.70
5	C1-C2-C4-C5 -44°; C4-C5-S6-C7 122°	4.18

C=C([SiH3])/C=C\[S@@](C)=O

conformer	shape	relative energy (kcal/mol)
1	C1-C2-C4-C5 49°; C4-C5-S6-C7 155°	0.00
2	C1-C2-C4-C5 -47°; C4-C5-S6-C7 118°	0.14
3	C1-C2-C4-C5 61°; C4-C5-S6-C7 86°	1.10
4	C1-C2-C4-C5 -67°; C4-C5-S6-C7 177°	2.27
5	C1-C2-C4-C5 94°; C4-C5-S6-C7 -96°	2.32

C=C([SiH3])/C=C\c1ccc(C#N)cc1

conformer	shape	relative energy (kcal/mol)
1	C1-C2-C4-C5 163°; C4-C5-C6-C7 -46°	0.00
2	C1-C2-C4-C5 57°; C4-C5-C6-C7 40°	0.94
3	C1-C2-C4-C5 60°; C4-C5-C6-C7 37°	0.95